# Reaction enthalpies from bond strengths, calculated (gas phase, 298.15 K, bond dissociation enthalpies in kcal/mol, ±0.5 kcal/mol)

NCn1ncc(O)n1 + hydrogen sulfide, S → NCS + Oc1cn[nH]n1: ΔH 6.5 kcal/mol
  broken: C-N in NCn1ncc(O)n1 85.5, S-H in hydrogen sulfide, S 90.9
  formed: C-S in NCS 69.1, N-H in Oc1cn[nH]n1 100.8